Conformers (computed, isolated molecules, atoms numbered as in the SMILES, hydrogens last, ±0.4 kJ/mol):

C[C@]1([N+](=O)[O-])C[C@H](O)[C@](Cl)(C(F)(F)F)C1

conformer	shape	ΔE (kJ/mol)
1	C1-C2-N3-O4 84°; C6-C7-O8-H22 180°; C7-C9-C11-F12 175°	0.00
2	C1-C2-N3-O4 -2°; C6-C7-O8-H22 172°; C7-C9-C11-F12 66°	8.54
3	C1-C2-N3-O4 67°; C6-C7-O8-H22 -53°; C7-C9-C11-F12 68°	13.87
4	C1-C2-N3-O4 -3°; C6-C7-O8-H22 -56°; C7-C9-C11-F12 65°	16.03

C[C@]1([N+](=O)[O-])C[C@@H](O)[C@](Cl)(C(F)(F)F)C1

conformer	shape	ΔE (kJ/mol)
1	C1-C2-N3-O4 -92°; C6-C7-O8-H22 65°; C7-C9-C11-F12 -55°	0.00
2	C1-C2-N3-O4 -77°; C6-C7-O8-H22 167°; C7-C9-C11-F12 178°	2.32
3	C1-C2-N3-O4 -125°; C6-C7-O8-H22 50°; C7-C9-C11-F12 -57°; hydrogen bond O8-H···O4 2.12 Å	5.08
4	C1-C2-N3-O4 -179°; C6-C7-O8-H22 45°; C7-C9-C11-F12 -177°; hydrogen bond O8-H···O4 1.96 Å	6.72